**Bond lengths and angles, computed (gas phase, atoms numbered as in the SMILES, hydrogens last)**

**C#C[C@@H]1[C@H]2CCCC[C@@H]2CCCC[C@@H]1SC**

bond: length (Å)
C1#C2: 1.207
C2-C3: 1.465
C3-C4: 1.557
C4-C5: 1.533
C5-C6: 1.523
C6-C7: 1.521
C7-C8: 1.522
C8-C9: 1.534
C9-C10: 1.536
C10-C11: 1.537
C11-C12: 1.529
C12-C13: 1.532
C13-C14: 1.529
C14-S15: 1.822
S15-C16: 1.801
C14-C3: 1.553
C9-C4: 1.537

angle: value (degrees)
C1-C2-C3: 175.4
C2-C3-C4: 112.7
C2-C3-C14: 114.3
C4-C3-C14: 113.8
C3-C4-C5: 108.7
C3-C4-C9: 116.9
C5-C4-C9: 109.8
C4-C5-C6: 112.2
C5-C6-C7: 111.0
C6-C7-C8: 110.7
C7-C8-C9: 112.3
C8-C9-C10: 110.2
C8-C9-C4: 108.6
C10-C9-C4: 115.4

**C#C[C@@H]1[C@@H]2C[C@H](N(C)C)CS[C@@H]2N[C@@H]1SC**

bond: length (Å)
C1#C2: 1.206
C2-C3: 1.456
C3-C4: 1.556
C4-C5: 1.525
C5-C6: 1.533
C6-N7: 1.465
N7-C8: 1.451
N7-C9: 1.454
C6-C10: 1.543
C10-S11: 1.806
S11-C12: 1.832
C12-N13: 1.449
N13-C14: 1.441
C14-S15: 1.836
S15-C16: 1.804
C14-C3: 1.539
C12-C4: 1.554

angle: value (degrees)
C1-C2-C3: 178.3
C2-C3-C4: 115.4
C2-C3-C14: 115.6
C4-C3-C14: 104.1
C3-C4-C5: 113.7
C3-C4-C12: 102.9
C5-C4-C12: 114.1
C4-C5-C6: 112.6
C5-C6-N7: 114.4
C5-C6-C10: 112.2
N7-C6-C10: 109.8
C6-N7-C8: 112.4
C6-N7-C9: 114.0
C8-N7-C9: 110.2